Heats of reaction (computed, gas phase, 298.15 K, ±0.6 kcal/mol)

| reaction | reaction enthalpy (kcal/mol) | Gibbs energy of reaction (kcal/mol) | log10 K |
| --- | --- | --- | --- |
| O=[N+]([O-])c1cc[nH]n1 + ClCl -> O=[N+]([O-])c1cc(Cl)[nH]n1 + Cl | -25.1 | -24.7 | 18.1 |
| O=[N+]([O-])c1cc[nH]n1 + O[N+](=O)[O-] -> O=[N+]([O-])c1c[nH]nc1[N+](=O)[O-] + O | -18.0 | -16.7 | 12.2 |
| O=[N+]([O-])c1cc[nH]n1 + ClCl -> O=[N+]([O-])c1n[nH]cc1Cl + Cl | -21.5 | -20.9 | 15.3 |
| O=[N+]([O-])c1cc[nH]n1 + O[N+](=O)[O-] -> O=[N+]([O-])c1cc([N+](=O)[O-])[nH]n1 + O | -22.9 | -21.5 | 15.8 |
| O=[N+]([O-])c1cc[nH]n1 + 3 [H][H] -> Nc1cc[nH]n1 + 2 O | -113.8 | -110.5 | 81.0 |